Conformers, calculated (gas phase, atoms numbered as in the SMILES, hydrogens last, from a machine-learned potential, ±0.1 kcal/mol):

Cc1ccc([C@@H](CC#N)c2ccccc2)cc1

| conformer | shape | relative energy (kcal/mol) |
| --- | --- | --- |
| 1 | C4-C5-C6-C7 163°; C5-C6-C7-C8 -171°; C5-C6-C10-C11 140° | 0.00 |
| 2 | C4-C5-C6-C7 95°; C5-C6-C7-C8 -65°; C5-C6-C10-C11 74° | 0.01 |
| 3 | C4-C5-C6-C7 160°; C5-C6-C7-C8 -60°; C5-C6-C10-C11 137° | 0.18 |

Cc1ccc([C@@H](CF)c2ccccc2)cc1

| conformer | shape | relative energy (kcal/mol) |
| --- | --- | --- |
| 1 | C4-C5-C6-C7 94°; C5-C6-C7-F8 -172°; C5-C6-C9-C10 61° | 0.00 |
| 2 | C4-C5-C6-C7 -5°; C5-C6-C7-F8 -63°; C5-C6-C9-C10 -39° | 0.12 |
| 3 | C4-C5-C6-C7 -20°; C5-C6-C7-F8 70°; C5-C6-C9-C10 139° | 0.74 |

Cc1ccc([C@@H](Cl)c2ccccc2)cc1

| conformer | shape | relative energy (kcal/mol) |
| --- | --- | --- |
| 1 | C4-C5-C6-Cl7 156°; C5-C6-C8-C9 -43° | 0.00 |
| 2 | C4-C5-C6-Cl7 49°; C5-C6-C8-C9 110° | 0.18 |
| 3 | C4-C5-C6-Cl7 145°; C5-C6-C8-C9 113° | 0.31 |
| 4 | C4-C5-C6-Cl7 128°; C5-C6-C8-C9 94° | 0.37 |

Cc1ccc([C@@H](c2ccccc2)C(F)F)cc1

| conformer | shape | relative energy (kcal/mol) |
| --- | --- | --- |
| 1 | C4-C5-C6-C7 84°; C5-C6-C7-C8 -143°; C5-C6-C13-F14 -76° | 0.00 |
| 2 | C4-C5-C6-C7 143°; C5-C6-C7-C8 -70°; C5-C6-C13-F14 177° | 0.15 |
| 3 | C4-C5-C6-C7 135°; C5-C6-C7-C8 110°; C5-C6-C13-F14 59° | 0.17 |
| 4 | C4-C5-C6-C7 64°; C5-C6-C7-C8 45°; C5-C6-C13-F14 57° | 0.65 |
| 5 | C4-C5-C6-C7 122°; C5-C6-C7-C8 -36°; C5-C6-C13-F14 -77° | 0.99 |

Cc1ccc([C@@H](c2ccccc2)[S@@](C)=O)cc1

| conformer | shape | relative energy (kcal/mol) |
| --- | --- | --- |
| 1 | C4-C5-C6-C7 110°; C5-C6-C7-C8 16°; C5-C6-S13-C14 62° | 0.00 |
| 2 | C4-C5-C6-C7 -73°; C5-C6-C7-C8 -164°; C5-C6-S13-C14 62° | 0.03 |
| 3 | C4-C5-C6-C7 97°; C5-C6-C7-C8 55°; C5-C6-S13-C14 173° | 0.28 |
| 4 | C4-C5-C6-C7 -85°; C5-C6-C7-C8 -128°; C5-C6-S13-C14 173° | 0.28 |

Cl[C@@H](c1ccccc1)C1CC1

| conformer | shape | relative energy (kcal/mol) |
| --- | --- | --- |
| 1 | Cl1-C2-C3-C4 58°; Cl1-C2-C9-C10 82° | 0.00 |
| 2 | Cl1-C2-C3-C4 40°; Cl1-C2-C9-C10 -86° | 0.35 |
| 3 | Cl1-C2-C3-C4 65°; Cl1-C2-C9-C10 39° | 0.70 |